# Reaction thermochemistry, calculated (isolated molecules, 298.15 K, ±3 kJ/mol)

| reaction | reaction enthalpy (kJ/mol) | ΔG (kJ/mol) |
| --- | --- | --- |
| NCc1csc(O)n1 + C ⇌ CN + Cc1csc(O)n1 | 18 | 10 |
| NCc1nc(C=O)cs1 + OO ⇌ NCc1nc(C(=O)O)cs1 + O | -368 | -360 |
| NCc1nc(CO)cs1 + ClCl ⇌ NC(Cl)c1nc(CO)cs1 + Cl | -137 | -132 |
| NCc1nc(Cl)cs1 + O[N+](=O)[O-] ⇌ NCc1nc(Cl)c([N+](=O)[O-])s1 + O | -88 | -82 |